**Calculated geometry of C=C(C)[C@@](N)(O)CNC(C)=O, C7H14N2O2 (gas phase, Å, at the energy minimum)**

25
C=C(C)[C@@](N)(O)CNC(C)=O
C -2.048 -0.881 -0.568
C -0.760 -1.223 -0.516
C -0.282 -2.429 0.239
C 0.294 -0.396 -1.237
N 0.994 -1.265 -2.164
O -0.278 0.686 -1.941
C 1.349 0.122 -0.239
N 0.808 0.733 0.960
C 0.240 1.957 0.977
C -0.232 2.456 2.316
O 0.122 2.637 -0.037
H -2.795 -1.477 -0.060
H -2.368 -0.016 -1.127
H 0.400 -2.155 1.048
H -1.123 -2.962 0.678
H 0.268 -3.104 -0.415
H 1.628 -0.694 -2.711
H 0.315 -1.633 -2.821
H -0.204 1.490 -1.401
H 1.966 0.857 -0.760
H 1.981 -0.707 0.065
H 0.793 0.195 1.806
H -0.057 1.748 3.123
H -1.295 2.671 2.248
H 0.284 3.387 2.536

Rotational constants (GHz): 1.645, 0.790, 0.717